# Bond lengths and angles of FC(F)(F)O[C@H]1CC[C@@H]1[C@@H]1CO1 (calculated, gas phase, atoms numbered as in the SMILES, hydrogens last)

bond: length (Å)
- F1-C2: 1.337
- C2-F3: 1.321
- C2-F4: 1.343
- C2-O5: 1.335
- O5-C6: 1.433
- C6-C7: 1.524
- C7-C8: 1.546
- C8-C9: 1.547
- C9-C10: 1.496
- C10-C11: 1.461
- C11-O12: 1.431
- C9-C6: 1.543
- O12-C10: 1.433
- C6-H13: 1.089
- C7-H14: 1.086
- C7-H15: 1.088
- C8-H16: 1.086
- C8-H17: 1.088
- C9-H18: 1.091
- C10-H19: 1.084
- C11-H20: 1.082
- C11-H21: 1.083

angle: value (degrees)
- F1-C2-F3: 108.3
- F1-C2-F4: 106.3
- F1-C2-O5: 113.0
- F3-C2-F4: 107.9
- F3-C2-O5: 108.5
- F4-C2-O5: 112.5
- C2-O5-C6: 116.2
- O5-C6-C7: 112.8
- O5-C6-C9: 119.0
- C7-C6-C9: 89.4
- C6-C7-C8: 87.7
- C7-C8-C9: 88.5
- C8-C9-C10: 119.1
- C8-C9-C6: 87.0